Relaxed molecules: calculated positions (Å); atoms in the order of the SMILES, hydrogens last

atom,x (Å),y (Å),z (Å)
C1,2.717,-2.055,-1.830
C2,2.609,-1.559,-0.599
C3,1.337,-1.392,0.182
N4,1.393,-0.188,1.000
C5,1.347,1.013,0.282
C6,0.531,2.048,0.509
C7,-0.545,2.094,1.545
C8,-1.917,2.273,0.945
O9,-2.203,2.178,-0.220
O10,-2.833,2.543,1.896
N11,0.177,-1.445,-0.694
C12,-1.071,-1.308,-0.161
C13,-2.184,-1.085,-1.151
O14,-1.260,-1.347,1.045
H15,3.684,-2.156,-2.299
H16,1.860,-2.398,-2.395
H17,3.495,-1.253,-0.057
H18,1.243,-2.217,0.888
H19,0.650,-0.247,1.683
H20,2.076,1.077,-0.517
H21,0.655,2.926,-0.107
H22,-0.391,2.907,2.257
H23,-0.601,1.181,2.141
H24,-3.683,2.605,1.444
H25,0.301,-1.150,-1.648
H26,-3.095,-1.522,-0.754
H27,-1.959,-1.515,-2.125
H28,-2.331,-0.011,-1.260

Bonds of each atom but hydrogen, with their lengths:
C1: C2 1.332, H15 1.079, H16 1.082
C2: C1 1.332, C3 1.502, H17 1.083
C3: C2 1.502, N4 1.457, N11 1.455, H18 1.090
N4: C3 1.457, C5 1.400, H19 1.011
C5: N4 1.400, C6 1.337, H20 1.083
C6: C5 1.337, C7 1.494, H21 1.080
C7: C6 1.494, C8 1.508, H22 1.092, H23 1.092
C8: C7 1.508, O9 1.203, O10 1.348
O9: C8 1.203
O10: C8 1.348, H24 0.965
N11: C3 1.455, C12 1.364, H25 1.006
C12: N11 1.364, C13 1.506, O14 1.221
C13: C12 1.506, H26 1.086, H27 1.088, H28 1.089
O14: C12 1.221

Double bonds: C1=C2, C5=C6, C8=O9, C12=O14

SMILES: C=C[C@@H](N/C=C\CC(=O)O)NC(C)=O

---

atom,x (Å),y (Å),z (Å)
C1,1.465,2.447,-1.846
C2,0.585,1.613,-1.291
C3,-0.607,1.066,-2.014
O4,-0.839,-0.306,-1.595
C5,-1.488,-0.408,-0.434
O6,-1.880,0.555,0.188
C7,-1.649,-1.831,0.019
C8,-1.166,-1.983,1.465
C9,0.278,-1.581,1.613
C10,1.296,-2.407,1.136
C11,2.627,-2.015,1.215
C12,2.960,-0.786,1.778
C13,1.953,0.043,2.260
C14,0.621,-0.352,2.175
B15,-1.928,1.956,-1.849
O16,-3.095,1.435,-2.315
O17,-1.878,3.257,-1.456
H18,1.395,2.732,-2.888
H19,2.283,2.858,-1.273
H20,0.680,1.335,-0.248
H21,-0.381,0.977,-3.077
H22,-2.708,-2.082,-0.051
H23,-1.095,-2.484,-0.651
H24,-1.788,-1.365,2.111
H25,-1.300,-3.021,1.770
H26,1.045,-3.365,0.698
H27,3.404,-2.667,0.842
H28,3.994,-0.481,1.842
H29,2.202,0.998,2.702
H30,-0.162,0.300,2.539
H31,-3.823,2.049,-2.204
H32,-1.001,3.511,-1.160

Bonds of each atom but hydrogen, with their lengths:
C1: C2 1.333, H18 1.083, H19 1.080
C2: C1 1.333, C3 1.498, H20 1.084
C3: C2 1.498, O4 1.453, B15 1.601, H21 1.090
O4: C3 1.453, C5 1.334
C5: O4 1.334, O6 1.212, C7 1.502
O6: C5 1.212
C7: C5 1.502, C8 1.532, H22 1.091, H23 1.087
C8: C7 1.532, C9 1.506, H24 1.089, H25 1.090
C9: C8 1.506, C10 1.395, C14 1.394
C10: C9 1.395, C11 1.390, H26 1.083
C11: C10 1.390, C12 1.392, H27 1.081
C12: C11 1.392, C13 1.391, H28 1.080
C13: C12 1.391, C14 1.392, H29 1.081
C14: C9 1.394, C13 1.392, H30 1.082
B15: C3 1.601, O16 1.360, O17 1.360
O16: B15 1.360, H31 0.959
O17: B15 1.360, H32 0.960

Double bonds: C1=C2, C5=O6
Aromatic bonds: C9:C10, C9:C14, C10:C11, C11:C12, C12:C13, C13:C14

SMILES: C=C[C@@H](OC(=O)CCc1ccccc1)B(O)O